## Bond strengths of CCN1CCC(CO)C1 (calculated, isolated molecules, 298.15 K, ±0.5 kcal/mol)

bond	radicals formed	bond dissociation enthalpy (kcal/mol)
C-N	[CH2]C + OCC1CC[N]C1	80.6
C-C	[CH3] + [CH2]N1CCC(CO)C1	83.6
C-C	CCN1C[CH]CC1 + [CH2]O	87.0
C-H	CCN1[CH]C(CO)CC1 + [H]	92.7
C-H	CCN1[CH]CC(CO)C1 + [H]	93.1
C-H	C[CH]N1CCC(CO)C1 + [H]	93.5
C-H	CCN1CCC([CH]O)C1 + [H]	94.1
C-O	[CH2]C1CCN(CC)C1 + [OH]	97.2
C-H	CCN1C[CH]C(CO)C1 + [H]	98.2
C-H	CCN1CC[C](CO)C1 + [H]	99.5
C-H	[CH2]CN1CCC(CO)C1 + [H]	101.6
O-H	CCN1CCC(C[O])C1 + [H]	106.6